**Conformers of CC(=O)/C=C\C=C/S(C)(=O)=O (computed, isolated molecules, atoms numbered as in the SMILES, hydrogens last, ±0.1 kcal/mol)**

conformer	shape	energy above the lowest (kcal/mol)
1	C1-C2-C4-C5 -168°; C4-C5-C6-C7 -173°; C6-C7-S8-C9 88°	0.00
2	C1-C2-C4-C5 -180°; C4-C5-C6-C7 177°; C6-C7-S8-C9 179°	1.37